**Electron affinities of radicals (computed, gas phase, 298.15 K, ±2 kJ/mol)**

| radical | anion | electron affinity (kJ/mol) |
| --- | --- | --- |
| CC(C)C1CCCC[N]1 | CC(C)C1CCCC[N-]1 | 87.8 |
| CC1CCCC(C)[N]1 | CC1CCCC(C)[N-]1 | 90.7 |
| CCC1CCCC(C)[N]1 | CCC1CCCC(C)[N-]1 | 94.9 |
| COC1CCCC[N]1 | COC1CCCC[N-]1 | 106.6 |
| CCC1CCCC(O)[N]1 | CCC1CCCC(O)[N-]1 | 125.5 |
| CC1CCCC(C=O)[N]1 | CC1CCCC(C=O)[N-]1 | 134.9 |
| CC1CCCC(CO)[N]1 | CC1CCCC(CO)[N-]1 | 136.4 |
| COC1CCCC(O)[N]1 | COC1CCCC(O)[N-]1 | 150.2 |
| CC1CCCC(C[O])N1 | CC1CCCC(C[O-])N1 | 197.7 |
| COC1CCCC([O])N1 | COC1CCCC([O-])N1 | 208.5 |
| CCC1CCCC([O])N1 | CCC1CCCC([O-])N1 | 209.3 |
| CCC1CCCC([S])N1 | CCC1CCCC([S-])N1 | 214.3 |